Computed positions (Å) and forces (eV/Å, ±0.009), distorted molecules. Atoms in the order of the SMILES, hydrogens last

C#CCCC(=S)Br

Energy above the relaxed shape: 0.76 eV

| atom | x (Å) | y (Å) | z (Å) | Fx (eV/Å) | Fy (eV/Å) | Fz (eV/Å) |
| --- | --- | --- | --- | --- | --- | --- |
| C1 | 0.74 | -1.69 | 1.66 | -0.12 | 1.40 | -0.51 |
| C2 | 0.47 | -0.53 | 1.27 | 2.11 | -8.03 | 2.70 |
| C3 | 0.19 | 0.69 | 0.77 | -2.64 | 4.77 | -1.09 |
| C4 | 0.19 | 0.80 | -0.80 | -1.22 | -1.11 | 1.83 |
| C5 | -0.79 | -0.19 | -1.44 | 0.61 | 1.49 | 0.83 |
| S6 | -0.37 | -1.48 | -2.21 | 0.59 | -1.45 | -0.88 |
| Br7 | -2.62 | 0.20 | -1.17 | -0.30 | 0.39 | 0.25 |
| H8 | 1.05 | -2.75 | 2.01 | -0.80 | 2.55 | -0.80 |
| H9 | -0.87 | 0.99 | 1.12 | 1.44 | -0.21 | -0.46 |
| H10 | 0.87 | 1.47 | 1.19 | -0.44 | -0.49 | -0.47 |
| H11 | -0.01 | 1.80 | -1.03 | -0.76 | 1.46 | -0.50 |
| H12 | 1.17 | 0.62 | -1.09 | 1.56 | -0.76 | -0.90 |

O=CC[C@H](O)CO

Energy above the relaxed shape: 0.44 eV

| atom | x (Å) | y (Å) | z (Å) | Fx (eV/Å) | Fy (eV/Å) | Fz (eV/Å) |
| --- | --- | --- | --- | --- | --- | --- |
| O1 | -1.82 | -1.83 | 0.86 | 3.36 | 3.94 | 3.74 |
| C2 | -1.12 | -1.01 | 1.64 | -2.86 | -3.39 | -3.27 |
| C3 | -0.15 | 0.01 | 1.13 | -0.30 | -0.30 | -0.13 |
| C4 | -0.12 | 0.10 | -0.38 | 0.03 | -0.07 | -0.08 |
| O5 | 0.27 | -1.14 | -0.96 | 0.04 | 0.08 | 0.01 |
| C6 | 0.89 | 1.11 | -0.87 | -0.03 | 0.04 | 0.00 |
| O7 | 0.90 | 1.19 | -2.27 | 0.00 | 0.01 | 0.02 |
| H8 | -1.24 | -1.07 | 2.74 | -0.18 | -0.21 | -0.36 |
| H9 | 0.84 | -0.26 | 1.52 | 0.01 | -0.03 | 0.01 |
| H10 | -0.41 | 0.97 | 1.59 | -0.03 | -0.02 | 0.01 |
| H11 | -1.11 | 0.38 | -0.75 | -0.01 | 0.00 | 0.01 |
| H12 | -0.44 | -1.76 | -0.78 | -0.07 | -0.02 | 0.04 |
| H13 | 1.87 | 0.84 | -0.48 | 0.03 | -0.01 | 0.01 |
| H14 | 0.63 | 2.11 | -0.49 | 0.00 | -0.01 | 0.00 |
| H15 | 0.95 | 0.28 | -2.59 | 0.00 | -0.02 | -0.01 |